## Interaction energies of C[C@@H](S)N=O and NC=O, S···O, computed (gas phase, molecules kept rigid in the shapes that they have in contact, zero with the same shapes far apart, machine-learned potential, ±0.004 eV)

distance (Å),interaction energy (eV)
2.97,-0.148
3.17,-0.318
3.37,-0.357
3.57,-0.336
3.77,-0.294
4.07,-0.226
4.37,-0.170
4.87,-0.106
5.37,-0.068
6.37,-0.032
7.37,-0.017
9.37,-0.007